Electron affinities of radicals, computed (gas phase, 298.15 K, ±0.5 kcal/mol)

radical	anion	electron affinity (kcal/mol)
[NH]CC#CCC1CC1	[NH-]CC#CCC1CC1	22.9